# Calculated conformers (isolated molecules, atoms numbered as in the SMILES, hydrogens last, machine-learned potential, ±0.4 kJ/mol)

## OB(O)[C@@]1(Cl)CC[C@@H](C(F)(F)F)S1

conformer: shape, relative energy (kJ/mol)
1: H14-O1-B2-O3 175°; O1-B2-O3-H15 2°; O1-B2-C4-Cl5 30°; C7-C8-C9-F10 -66°, 0.00
2: H14-O1-B2-O3 174°; O1-B2-O3-H15 -177°; O1-B2-C4-Cl5 165°; C7-C8-C9-F10 175°, 2.86
3: H14-O1-B2-O3 2°; O1-B2-O3-H15 -1°; O1-B2-C4-Cl5 76°; C7-C8-C9-F10 -66°, 18.77
4: H14-O1-B2-O3 3°; O1-B2-O3-H15 -3°; O1-B2-C4-Cl5 -133°; C7-C8-C9-F10 -63°, 29.41

## CC(=O)[C@@H]1CO[C@@H]1C(F)(F)F

1: C1-C2-C4-C5 -179°; O6-C7-C8-F9 -58°, 0.00
2: C1-C2-C4-C5 -16°; O6-C7-C8-F9 56°, 5.71

## CCOc1c(CN)cccc1C(N)=O

1: C1-C2-O3-C4 -177°; C2-O3-C4-C5 95°; C4-C5-C6-N7 68°; C5-C6-N7-H22 -58°; C10-C11-C12-N13 163°, 0.00
2: C1-C2-O3-C4 -178°; C2-O3-C4-C5 87°; C4-C5-C6-N7 150°; C5-C6-N7-H22 176°; C10-C11-C12-N13 169°, 5.00
3: C1-C2-O3-C4 179°; C2-O3-C4-C5 -97°; C4-C5-C6-N7 169°; C5-C6-N7-H22 -72°; C10-C11-C12-N13 -162°, 5.47
4: C1-C2-O3-C4 -176°; C2-O3-C4-C5 108°; C4-C5-C6-N7 -75°; C5-C6-N7-H22 67°; C10-C11-C12-N13 152°, 6.97

## C[C@@H]1N[C@@H]2[C@@H](S1)[C@@H](C#N)CC[C@@H]2C(=O)O

1: C11-C12-C13-O14 -125°; C12-C13-O15-H29 178°; N3 on C4 equatorial; S6 on C5 equatorial; C8 on C7 axial; C13 on C12 axial; hydrogen bond N3-H···O14 2.23 Å, 0.00
2: C11-C12-C13-O14 5°; C12-C13-O15-H29 -178°; N3 on C4 equatorial; S6 on C5 equatorial; C8 on C7 axial; C13 on C12 axial, 4.45
3: C11-C12-C13-O14 -45°; C12-C13-O15-H29 178°; N3 on C4 equatorial; S6 on C5 equatorial; C8 on C7 axial; C13 on C12 axial, 14.88
4: C11-C12-C13-O14 129°; C12-C13-O15-H29 -179°; N3 on C4 equatorial; S6 on C5 equatorial; C8 on C7 axial; C13 on C12 axial, 21.74